Geometry (computed, isolated molecules, Å, at the energy minimum)

37
C12H20N2O2S
H -0.999 1.847 -1.597
O -2.492 -2.740 0.253
C -2.386 -0.482 2.345
H 0.089 1.304 1.142
H 2.551 -2.043 -0.860
H 1.831 -1.589 -2.409
H -1.221 1.039 3.346
H -1.326 -4.182 1.554
C -1.144 -0.152 0.122
H 3.368 1.599 -2.614
C -0.135 -0.791 -0.858
C -1.288 -0.992 1.399
H -2.965 1.280 3.447
H 1.621 -0.105 0.229
H -2.428 -1.133 3.222
N 1.004 2.216 -0.931
C 3.041 1.057 -1.726
H -0.496 -0.660 -1.881
H -3.346 -0.554 1.830
H 3.866 -0.584 -2.663
C -1.659 -2.414 1.058
H -0.334 -1.010 1.934
C -0.438 2.185 -0.714
C 1.523 1.031 -1.583
H 3.465 1.555 -0.851
S -2.126 2.097 1.406
C -2.159 0.949 2.795
H -0.754 3.206 -0.499
C 2.286 -1.195 -1.493
C -0.784 1.295 0.486
O -0.983 -3.314 1.803
H -0.119 -1.871 -0.696
H -2.123 -0.139 -0.364
H 1.240 3.031 -1.482
N 3.460 -0.354 -1.770
C 1.294 -0.265 -0.803
H 1.067 0.879 -2.577
SMILES: O=C(O)[C@@H]1CCS[C@@H]2CN[C@H]3CNC[C@@H]3C[C@H]21